Computed reaction enthalpies from bond strengths (gas phase, 298.15 K, bond dissociation enthalpies in kJ/mol, from a machine-learned potential, ±2 kJ/mol)

CC(C=O)CCO + [H][H] → O=CCCCO + C; broken C-C in CC(C=O)CCO 332.0, H-H in [H][H] 435.4; formed C-H in O=CCCCO 377.6, C-H in C 438.0; ΔH 767.4 - 815.6 = -48.2 kJ/mol

C#Cc1cccc2cc(Cl)[nH]c12 + Cl → Clc1cc2cccc(Cl)c2[nH]1 + C#C; broken C-C in C#Cc1cccc2cc(Cl)[nH]c12 596.3, Cl-H in Cl 431.1; formed C-Cl in Clc1cc2cccc(Cl)c2[nH]1 412.9, C-H in C#C 557.2; ΔH 1027.4 - 970.1 = 57.3 kJ/mol

NCNC(=O)c1cccc(N)c1 + F → NF + CNC(=O)c1cccc(N)c1; broken N-C in NCNC(=O)c1cccc(N)c1 345.5, F-H in F 570.3; formed N-F in NF 291.8, C-H in CNC(=O)c1cccc(N)c1 389.9; ΔH 915.8 - 681.7 = 234.1 kJ/mol